Relaxed molecules, calculated positions (Å). Atoms in no particular order

atom	x (Å)	y (Å)	z (Å)
H1	-0.876	1.080	-3.259
C2	1.092	-0.295	-0.716
C3	-1.438	-0.053	2.113
O4	3.156	0.678	-1.603
N5	2.528	0.996	0.591
C6	1.555	0.572	1.484
C7	2.401	0.487	-0.685
O8	-0.349	1.591	-0.817
C9	-2.778	-0.490	1.849
H10	3.244	1.659	0.843
C11	-2.723	-1.227	0.717
H12	-1.083	0.559	2.923
H13	0.699	0.247	-3.408
C14	0.093	0.638	-1.413
O15	-1.442	-1.289	0.250
O16	1.437	0.960	2.614
C17	-0.678	-0.560	1.116
C18	-0.229	0.317	-2.839
H19	1.239	-1.454	1.072
H20	-3.458	-1.753	0.138
H21	-3.660	-0.274	2.425
C22	0.765	-0.515	0.769
H23	-0.717	-0.658	-2.884
H24	1.222	-1.213	-1.281

Bonds of each atom but hydrogen, with their lengths:
C2: C7 1.525, C14 1.534, C22 1.536, H24 1.086
C3: C9 1.434, H12 1.075, C17 1.352
O4: C7 1.204
N5: C6 1.387, C7 1.380, H10 1.008
C6: N5 1.387, O16 1.201, C22 1.522
C7: C2 1.525, O4 1.204, N5 1.380
O8: C14 1.208
C9: C3 1.434, C11 1.352, H21 1.075
C11: C9 1.352, O15 1.365, H20 1.073
C14: C2 1.534, O8 1.208, C18 1.497
O15: C11 1.365, C17 1.366
O16: C6 1.201
C17: C3 1.352, O15 1.366, C22 1.485
C18: H1 1.085, H13 1.091, C14 1.497, H23 1.091
C22: C2 1.536, C6 1.522, C17 1.485, H19 1.095

Double bonds: O4=C7, C6=O16, O8=C14
Aromatic bonds: C3:C9, C3:C17, C9:C11, C11:O15, O15:C17

SMILES: CC(=O)[C@H]1C(=O)NC(=O)[C@H]1c1ccco1

Atoms in the order of the SMILES: C18, C14, O8, C2, C7, O4, N5, C6, O16, C22, C17, C3, C9, C11, O15

---

atom	x (Å)	y (Å)	z (Å)
H1	-2.828	-1.700	2.407
N2	-1.484	-4.411	2.655
C3	1.211	2.129	-2.133
C4	2.721	3.942	-2.267
H5	0.697	1.080	1.041
H6	-0.986	-0.395	-2.604
C7	-2.019	-2.174	1.844
H8	3.526	3.429	-1.736
H9	2.163	4.563	-1.564
C10	1.322	2.066	-0.748
H11	-1.979	-4.780	1.868
H12	-0.377	-0.968	3.054
C13	-0.243	0.204	-0.677
C14	0.373	1.233	-2.796
C15	0.600	1.113	-0.032
H16	1.963	2.746	-0.208
H17	3.142	4.567	-3.046
H18	0.294	1.293	-3.872
C19	-1.099	-1.105	1.314
O20	1.873	3.021	-2.922
C21	-1.032	-0.821	0.002
H22	-1.659	-1.427	-0.638
C23	-0.337	0.292	-2.076
H24	-1.019	-5.040	3.286
O25	-0.646	-2.629	3.747
O26	-0.406	-0.416	2.253
H27	-2.458	-2.730	1.019
C28	-1.313	-3.085	2.827

Bonds of each atom but hydrogen, with their lengths:
N2: H11 1.000, H24 1.005, C28 1.348
C3: C10 1.391, C14 1.394, O20 1.363
C4: H8 1.092, H9 1.091, H17 1.084, O20 1.413
C7: H1 1.094, C19 1.507, H27 1.087, C28 1.515
C10: C3 1.391, C15 1.394, H16 1.079
C13: C15 1.397, C21 1.461, C23 1.405
C14: C3 1.394, H18 1.081, C23 1.381
C15: H5 1.078, C10 1.394, C13 1.397
C19: C7 1.507, C21 1.344, O26 1.355
O20: C3 1.363, C4 1.413
C21: C13 1.461, C19 1.344, H22 1.082
C23: H6 1.083, C13 1.405, C14 1.381
O25: C28 1.224
O26: H12 0.973, C19 1.355
C28: N2 1.348, C7 1.515, O25 1.224

Double bonds: C19=C21, O25=C28
Aromatic bonds: C3:C10, C3:C14, C10:C15, C13:C15, C13:C23, C14:C23

SMILES: COc1ccc(/C=C(\O)CC(N)=O)cc1

Atoms in the order of the SMILES: C4, O20, C3, C10, C15, C13, C21, C19, O26, C7, C28, N2, O25, C23, C14

---

atom	x (Å)	y (Å)	z (Å)
C1	-1.318	1.994	-1.505
C2	-1.167	0.540	-1.117
H3	1.451	-0.272	4.620
C4	1.145	0.680	2.724
H5	1.197	-2.560	3.690
C6	-2.032	-0.348	-2.016
F7	-2.554	2.434	-1.322
C8	0.750	-0.774	0.854
C9	0.131	-0.615	-2.738
H10	0.744	-2.869	1.270
H11	0.392	0.100	-3.515
H12	-1.485	0.439	-0.082
C13	0.890	0.512	1.362
C14	0.859	-1.881	1.695
H15	1.252	1.682	3.116
F16	-0.998	2.189	-2.793
O17	0.516	-1.067	-0.465
H18	0.807	1.383	0.731
C19	1.113	-1.698	3.043
O20	-1.241	-0.992	-2.900
H21	0.741	-1.509	-2.820
C22	0.243	0.000	-1.351
C23	1.256	-0.413	3.567
F24	-0.499	2.769	-0.780
O25	-3.214	-0.484	-1.969
H26	1.022	0.761	-1.302

Bonds of each atom but hydrogen, with their lengths:
C1: C2 1.512, F7 1.325, F16 1.341, F24 1.341
C2: C1 1.512, C6 1.531, H12 1.087, C22 1.528
C4: C13 1.396, H15 1.081, C23 1.385
C6: C2 1.531, O20 1.350, O25 1.191
F7: C1 1.325
C8: C13 1.390, C14 1.394, O17 1.371
C9: H11 1.088, O20 1.432, H21 1.085, C22 1.521
C13: C4 1.396, C8 1.390, H18 1.079
C14: C8 1.394, H10 1.082, C19 1.384
F16: C1 1.341
O17: C8 1.371, C22 1.414
C19: H5 1.081, C14 1.384, C23 1.395
O20: C6 1.350, C9 1.432
C22: C2 1.528, C9 1.521, O17 1.414, H26 1.090
C23: H3 1.080, C4 1.385, C19 1.395
F24: C1 1.341
O25: C6 1.191

Double bond: C6=O25
Aromatic bonds: C4:C13, C4:C23, C8:C13, C8:C14, C14:C19, C19:C23

SMILES: O=C1OC[C@H](Oc2ccccc2)[C@H]1C(F)(F)F

Atoms in the order of the SMILES: O25, C6, O20, C9, C22, O17, C8, C14, C19, C23, C4, C13, C2, C1, F16, F24, F7

---

atom	x (Å)	y (Å)	z (Å)
C1	0.324	-0.686	0.070
F2	-2.002	-2.373	3.527
H3	-0.095	2.077	1.978
C4	-0.363	0.067	2.656
C5	0.554	1.733	-0.577
H6	-0.620	0.357	3.665
C7	-0.404	0.674	-2.626
H8	0.090	-2.704	0.760
H9	0.630	-0.989	-0.921
F10	-0.133	-2.025	4.530
N11	0.520	1.253	-4.621
C12	0.262	0.672	0.393
C13	-0.065	1.030	1.706
C14	0.032	-1.658	1.019
H15	0.982	2.638	-0.157
C16	0.321	1.709	-1.902
N17	-0.353	0.469	-3.896
C18	-0.318	-1.280	2.309
H19	1.403	1.430	-4.158
F20	-0.269	-3.533	2.995
H21	0.616	2.578	-2.481
C22	-0.677	-2.308	3.339
H23	-1.103	0.047	-2.089
H24	0.669	0.823	-5.518

Bonds of each atom but hydrogen, with their lengths:
C1: H9 1.081, C12 1.397, C14 1.389
F2: C22 1.340
C4: H6 1.081, C13 1.385, C18 1.392
C5: C12 1.467, H15 1.086, C16 1.346
C7: C16 1.456, N17 1.287, H23 1.082
F10: C22 1.340
N11: N17 1.379, H19 1.013, H24 1.006
C12: C1 1.397, C5 1.467, C13 1.400
C13: H3 1.082, C4 1.385, C12 1.400
C14: C1 1.389, H8 1.079, C18 1.389
C16: C5 1.346, C7 1.456, H21 1.085
N17: C7 1.287, N11 1.379
C18: C4 1.392, C14 1.389, C22 1.499
F20: C22 1.336
C22: F2 1.340, F10 1.340, C18 1.499, F20 1.336

Double bonds: C5=C16, C7=N17
Aromatic bonds: C1:C12, C1:C14, C4:C13, C4:C18, C12:C13, C14:C18

SMILES: N/N=C\C=C/c1ccc(C(F)(F)F)cc1

Atoms in the order of the SMILES: N11, N17, C7, C16, C5, C12, C1, C14, C18, C22, F20, F10, F2, C4, C13